## Electron affinities of radicals (computed, gas phase, 298.15 K, from a machine-learned potential, ±1.8 kJ/mol)

| radical | anion | electron affinity (kJ/mol) |
| --- | --- | --- |
| FC[N]CF | FC[N-]CF | 210.6 |
| N#C[CH]NCC(N)=O | N#C[CH-]NCC(N)=O | 142.5 |
| N#CC[N]CC(N)=O | N#CC[N-]CC(N)=O | 207.7 |
| N#CCN[CH]C(N)=O | N#CCN[CH-]C(N)=O | 147.8 |
| N#CCNCC([NH])=O | N#CCNCC([NH-])=O | 332.9 |
| N#C[CH]NCC=O | N#C[CH-]NCC=O | 124.4 |
| N#CC[N]CC=O | N#CC[N-]CC=O | 203.5 |
| N#CCN[CH]C=O | N#CCN[CH-]C=O | 171.9 |
| N#C[CH]NCCN | N#C[CH-]NCCN | 99.8 |
| N#CC[N]CCN | N#CC[N-]CCN | 169.3 |
| N#CCNCC[NH] | N#CCNCC[NH-] | 128.4 |
| N#C[CH]NCCO | N#C[CH-]NCCO | 124.7 |
| N#CC[N]CCO | N#CC[N-]CCO | 194.7 |
| N#CCNCC[O] | N#CCNCC[O-] | 235.9 |
| [NH]C(=O)CNCC=O | [NH-]C(=O)CNCC=O | 317.4 |
| NC(=O)[CH]NCC=O | NC(=O)[CH-]NCC=O | 128.9 |
| NC(=O)C[N]CC=O | NC(=O)C[N-]CC=O | 185.6 |
| NC(=O)CN[CH]C=O | NC(=O)CN[CH-]C=O | 190.4 |